Bonds broken and formed, computed (gas phase, 298.15 K, bond dissociation enthalpies in kcal/mol, ±0.6 kcal/mol)

O=C=C(CCCO)CC(=O)O + N → NCO + CCC(=C=O)CC(=O)O: ΔH 6.9 kcal/mol
  broken: C-C in O=C=C(CCCO)CC(=O)O 89.4, N-H in N 107.2
  formed: C-N in NCO 88.1, C-H in CCC(=C=O)CC(=O)O 101.6

COC(=O)c1cccc(OCBr)c1 + ClCl → Cl + COC(=O)c1cc(Cl)cc(OCBr)c1: ΔH -28.6 kcal/mol
  broken: H-C in COC(=O)c1cccc(OCBr)c1 113.2, Cl-Cl in ClCl 57.8
  formed: H-Cl in Cl 103.0, C-Cl in COC(=O)c1cc(Cl)cc(OCBr)c1 96.6

NC(=O)N(C(=O)COCc1cnc2ccccc2n1)c1nnno1 + O → NC(=O)O + O=C(COCc1cnc2ccccc2n1)Nc1nnno1: ΔH -11.8 kcal/mol
  broken: C-N in NC(=O)N(C(=O)COCc1cnc2ccccc2n1)c1nnno1 89.3, O-H in O 118.6
  formed: C-O in NC(=O)O 109.2, N-H in O=C(COCc1cnc2ccccc2n1)Nc1nnno1 110.5